## Electron affinities of radicals (computed, gas phase, 298.15 K, from a machine-learned potential, ±1.9 kJ/mol)

radical,anion,electron affinity (kJ/mol)
[O]CN=CC(F)F,[O-]CN=CC(F)F,261
[O]CN=Cc1ccco1,[O-]CN=Cc1ccco1,236